Electron affinities of radicals (computed, gas phase, 298.15 K, machine-learned potential, ±0.5 kcal/mol)

radical: anion; electron affinity (kcal/mol)
[O]c1csc(O)n1: [O-]c1csc(O)n1; 48.5
[O]c1csc(S)n1: [O-]c1csc(S)n1; 52.8
[S]c1csc(C2CC2)n1: [S-]c1csc(C2CC2)n1; 53.5
[O]c1csc(-c2ccccc2)n1: [O-]c1csc(-c2ccccc2)n1; 53.6
[O]c1csc(CO)n1: [O-]c1csc(CO)n1; 55.6
[S]c1csc(-c2ccccc2)n1: [S-]c1csc(-c2ccccc2)n1; 57.0
[O]Cc1nccs1: [O-]Cc1nccs1; 57.3
[O]c1nc(O)cs1: [O-]c1nc(O)cs1; 57.9
OCc1nc([S])cs1: OCc1nc([S-])cs1; 59.5
[O]Cc1nc(O)cs1: [O-]Cc1nc(O)cs1; 59.5
[S]c1csc(Cl)n1: [S-]c1csc(Cl)n1; 60.5
[S]c1csc(Br)n1: [S-]c1csc(Br)n1; 60.9
[O]Cc1nc(S)cs1: [O-]Cc1nc(S)cs1; 61.5
Oc1csc([S])n1: Oc1csc([S-])n1; 62.6
[O]c1csc(C(F)(F)F)n1: [O-]c1csc(C(F)(F)F)n1; 63.2
[O]c1nc(C(F)(F)F)cs1: [O-]c1nc(C(F)(F)F)cs1; 75.4